Electron affinities of radicals, computed (gas phase, 298.15 K, machine-learned potential, ±0.5 kcal/mol)

radical,anion,electron affinity (kcal/mol)
CN(C)c1cc2ccc(C[NH])cc2o1,CN(C)c1cc2ccc(C[NH-])cc2o1,22.6
N[C](B(O)O)C(=O)NCCCl,N[C-](B(O)O)C(=O)NCCCl,39.9
CN(C)CC([O])CN(C)C,CN(C)CC([O-])CN(C)C,47.0
COC[CH]S(N)(=O)=O,COC[CH-]S(N)(=O)=O,53.0
[O]C1CCCC(C(F)(F)F)C1,[O-]C1CCCC(C(F)(F)F)C1,54.6
COCCS([NH])(=O)=O,COCCS([NH-])(=O)=O,76.6
[C]#Cc1nc(C#C)cc(C2CC2)n1,[C-]#Cc1nc(C#C)cc(C2CC2)n1,81.9
NC(B(O)O)C(=O)[N]CCCl,NC(B(O)O)C(=O)[N-]CCCl,84.1
[C]#Cc1cc(C2CC2)nc(C#C)n1,[C-]#Cc1cc(C2CC2)nc(C#C)n1,87.2
NC(B([O])O)C(=O)NCCCl,NC(B([O-])O)C(=O)NCCCl,89.3